# Conformers (computed, isolated molecules, atoms numbered as in the SMILES, hydrogens last, ±0.1 kcal/mol)

## C[S@](=O)[C@H]1C(=O)OC[C@@H]1c1cccs1

conformer	shape	relative energy (kcal/mol)
1	C1-S2-C4-C5 60°; C8-C9-C10-C11 -32°	0.00
2	C1-S2-C4-C5 58°; C8-C9-C10-C11 123°	1.14
3	C1-S2-C4-C5 -46°; C8-C9-C10-C11 131°	1.88
4	C1-S2-C4-C5 60°; C8-C9-C10-C11 -57°	2.01
5	C1-S2-C4-C5 -43°; C8-C9-C10-C11 -33°	2.17

## C[S@](=O)[C@@H]1C(=O)OC[C@H]1c1cccs1

conformer	shape	relative energy (kcal/mol)
1	C1-S2-C4-C5 -80°; C8-C9-C10-C11 -134°	0.00
2	C1-S2-C4-C5 -80°; C8-C9-C10-C11 34°	0.05
3	C1-S2-C4-C5 -166°; C8-C9-C10-C11 -115°	0.19
4	C1-S2-C4-C5 -81°; C8-C9-C10-C11 -145°	0.55
5	C1-S2-C4-C5 -166°; C8-C9-C10-C11 38°	0.97

## C[S@](=O)[C@@H]1C(=O)OC[C@@H]1c1cccs1

conformer	shape	relative energy (kcal/mol)
1	C1-S2-C4-C5 -70°; C8-C9-C10-C11 147°	0.00
2	C1-S2-C4-C5 -169°; C8-C9-C10-C11 -35°	2.12
3	C1-S2-C4-C5 -58°; C8-C9-C10-C11 -28°	2.42
4	C1-S2-C4-C5 -37°; C8-C9-C10-C11 -153°	3.53